## Effects of one substituent (computed, isolated molecules, 298.15 K, machine-learned potential, ±0.6 kcal/mol)

### Bond dissociation enthalpy

substituent: molecule, product, bond dissociation enthalpy (kcal/mol)
dimethylamino: CN(C)COC(=O)NCCO, CN(C)COC([NH])=O + [CH2]CO, 98.0
isopropyl: CC(C)COC(=O)NCCO, CC(C)COC([NH])=O + [CH2]CO, 98.0
carbamoyl: NC(=O)COC(=O)NCCO, [NH]C(=O)OCC(N)=O + [CH2]CO, 98.1
hydroxymethyl: O=C(NCCO)OCCO, [NH]C(=O)OCCO + [CH2]CO, 98.4
phenyl: O=C(NCCO)OCc1ccccc1, [NH]C(=O)OCc1ccccc1 + [CH2]CO, 98.4
acetyl: CC(=O)COC(=O)NCCO, CC(=O)COC([NH])=O + [CH2]CO, 98.4
hydroxy: O=C(NCCO)OCO, [NH]C(=O)OCO + [CH2]CO, 99.0
bromo: O=C(NCCO)OCBr, [NH]C(=O)OCBr + [CH2]CO, 99.4

hydroxy: OC1CCN(C2CC2)CC1, OC1C[CH]N(C2CC2)CC1 + [H], 91.8
formyl: O=CC1CCN(C2CC2)CC1, O=CC1C[CH]N(C2CC2)CC1 + [H], 92.4
acetamido: CC(=O)NC1CCN(C2CC2)CC1, CC(=O)NC1C[CH]N(C2CC2)CC1 + [H], 92.4
methoxycarbonyl: COC(=O)C1CCN(C2CC2)CC1, COC(=O)C1C[CH]N(C2CC2)CC1 + [H], 92.4
isopropyl: CC(C)C1CCN(C2CC2)CC1, CC(C)C1C[CH]N(C2CC2)CC1 + [H], 92.5
acetoxy: CC(=O)OC1CCN(C2CC2)CC1, CC(=O)OC1C[CH]N(C2CC2)CC1 + [H], 92.5
methoxy: COC1CCN(C2CC2)CC1, COC1C[CH]N(C2CC2)CC1 + [H], 92.5
phenyl: c1ccc(C2CCN(C3CC3)CC2)cc1, [CH]1CC(c2ccccc2)CCN1C1CC1 + [H], 92.6

### Deprotonation enthalpy

substituent: molecule, product, deprotonation enthalpy (kcal/mol)
carboxymethyl: COC(=O)COCOCCC(=O)O, COC(=O)[CH-]OCOCCC(=O)O, 349.9
methylsulfinyl: COC(=O)COCOCS(C)=O, COC(=O)[CH-]OCOCS(C)=O, 357.4
trifluoromethyl: COC(=O)COCOCC(F)(F)F, COC(=O)[CH-]OCOCC(F)(F)F, 363.0
methylthio: COC(=O)COCOCSC, COC(=O)[CH-]OCOCSC, 363.1
benzyl: COC(=O)COCOCCc1ccccc1, COC(=O)[CH-]OCOCCc1ccccc1, 367.3
H: COCOCC(=O)OC, COCO[CH-]C(=O)OC, 369.1